Computed electron affinities of radicals (gas phase, 298.15 K, machine-learned potential, ±0.5 kcal/mol)

| radical | anion | electron affinity (kcal/mol) |
| --- | --- | --- |
| CC(C)CC(C)[CH]C#N | CC(C)CC(C)[CH-]C#N | 34.4 |
| CC(C)CC(C)C[S] | CC(C)CC(C)C[S-] | 48.6 |
| CC([CH]C(=O)O)CBr | CC([CH-]C(=O)O)CBr | 51.0 |
| CC(CBr)CC([O])=O | CC(CBr)CC(=O)[O-] | 84.7 |
| CC([CH]C(N)=O)CBr | CC([CH-]C(N)=O)CBr | 46.0 |
| CC(CBr)CC([NH])=O | CC(CBr)CC([NH-])=O | 71.9 |
| CC([CH]C=O)CBr | CC([CH-]C=O)CBr | 52.3 |
| CC(CBr)CC[O] | CC(CBr)CC[O-] | 51.6 |